**Bonds broken and formed (computed, gas phase, 298.15 K, bond dissociation enthalpies in kJ/mol, ±3 kJ/mol)**

CC(=O)CC(=O)CC(O)c1ccc(F)cc1 + bromine, BrBr → OC(CBr)c1ccc(F)cc1 + CC(=O)CC(=O)Br: ΔH -30.0 kJ/mol
  broken: C-C in CC(=O)CC(=O)CC(O)c1ccc(F)cc1 369.0, Br-Br in bromine, BrBr 192.5
  formed: C-Br in OC(CBr)c1ccc(F)cc1 306.8, C-Br in CC(=O)CC(=O)Br 284.7